## Calculated electron affinities of radicals (gas phase, 298.15 K, ±2 kJ/mol)

radical: anion; electron affinity (kJ/mol)
CC(=O)OCCC(C[NH])C1CC1: CC(=O)OCCC(C[NH-])C1CC1; 101
[CH2]C(=O)OCCC(CN)C1CC1: [CH2-]C(=O)OCCC(CN)C1CC1; 184
CCC(C[CH]C#N)CNC(C)=O: CCC(C[CH-]C#N)CNC(C)=O; 188
[CH2]C(=O)NCC(CC)CCC#N: [CH2-]C(=O)NCC(CC)CCC#N; 191
CN(C)c1cccc([N]CC(F)(F)F)c1: CN(C)c1cccc([N-]CC(F)(F)F)c1; 199
C1=C(c2ccccc2)[N]C(C2CC2)=C1: c1ccc(-c2ccc(C3CC3)[n-]2)cc1; 208
O=Cc1cccc(C(=O)[CH]Cc2ccccc2)c1: O=Cc1cccc(C(=O)[CH-]Cc2ccccc2)c1; 239
FCCc1cccc([S])c1: FCCc1cccc([S-])c1; 244
CCC(CCC#N)C[N]C(C)=O: CCC(CCC#N)C[N-]C(C)=O; 297